Vibrations (calculated, gas phase, harmonic):

O/C(=C\C(F)F)CC1CC1, C7H10F2O:

Vibrational wavenumbers, cm⁻¹: 24, 69, 74, 115, 166, 240, 295, 331, 397, 467, 479, 538, 566, 628, 745, 782, 812, 823, 850, 873, 912, 955, 1002, 1022, 1054, 1068, 1079, 1142, 1149, 1164, 1184, 1205, 1228, 1274, 1316, 1362, 1393, 1396, 1428, 1466, 1471, 1479, 1521, 1739, 3030, 3071, 3103, 3142, 3149, 3163, 3224, 3229, 3243, 3800
Zero-point energy: 4.429 eV
Entropy at 298.15 K (vibrations below 60 cm^-1 counted as 60): 419.0 J/(mol K)
Rotational constants (GHz): 2.601, 0.647, 0.564

O/C(=C/C(F)F)C[SiH3], C4H8F2OSi:

Vibrational wavenumbers, cm⁻¹: 26, 32, 113, 128, 159, 223, 359, 438, 464, 487, 513, 523, 561, 588, 637, 781, 812, 861, 908, 942, 964, 968, 1067, 1082, 1128, 1178, 1198, 1227, 1275, 1366, 1386, 1466, 1476, 1732, 2257, 2262, 2275, 3068, 3117, 3130, 3170, 3818
Zero-point energy: 3.110 eV
Entropy at 298.15 K (vibrations below 60 cm^-1 counted as 60): 407.7 J/(mol K)
Rotational constants (GHz): 2.344, 0.931, 0.772

O/C(=C\C(F)F)C[SiH3], C4H8F2OSi:

Vibrational wavenumbers, cm⁻¹: 22, 30, 86, 117, 179, 245, 336, 403, 480, 523, 544, 572, 609, 637, 742, 779, 818, 860, 888, 942, 964, 970, 992, 1066, 1138, 1155, 1190, 1215, 1366, 1393, 1399, 1442, 1458, 1731, 2254, 2257, 2276, 3056, 3104, 3119, 3212, 3793
Zero-point energy: 3.122 eV
Entropy at 298.15 K (vibrations below 60 cm^-1 counted as 60): 406.6 J/(mol K)
Rotational constants (GHz): 3.997, 0.741, 0.699

O/C(=C\C(F)F)Cc1ccco1, C8H8F2O2:

Vibrational wavenumbers, cm⁻¹: 23, 45, 60, 69, 135, 219, 262, 321, 370, 412, 452, 532, 561, 611, 615, 662, 744, 749, 774, 815, 832, 876, 880, 900, 920, 967, 999, 1031, 1072, 1106, 1145, 1176, 1182, 1201, 1245, 1292, 1328, 1365, 1396, 1400, 1427, 1458, 1465, 1551, 1650, 1744, 3053, 3100, 3106, 3211, 3258, 3269, 3293, 3795
Zero-point energy: 4.099 eV
Entropy at 298.15 K (vibrations below 60 cm^-1 counted as 60): 441.3 J/(mol K)
Rotational constants (GHz): 1.764, 0.488, 0.432

O/C(=C/C(F)F)Cc1cccs1, C8H8F2OS:

Vibrational wavenumbers, cm⁻¹: 26, 39, 59, 94, 142, 146, 274, 296, 338, 443, 454, 484, 503, 511, 544, 581, 643, 716, 725, 763, 795, 811, 827, 860, 872, 917, 943, 978, 1054, 1060, 1098, 1155, 1170, 1216, 1250, 1282, 1308, 1344, 1377, 1397, 1413, 1444, 1470, 1482, 1575, 1747, 3052, 3119, 3149, 3201, 3212, 3227, 3255, 3748
Zero-point energy: 4.004 eV
Entropy at 298.15 K (vibrations below 60 cm^-1 counted as 60): 448.9 J/(mol K)
Rotational constants (GHz): 1.639, 0.464, 0.417

O/C(=C/C1CC1)CCc1ccccc1, C13H16O:

Vibrational wavenumbers, cm⁻¹: 34, 42, 59, 73, 118, 152, 179, 202, 313, 326, 370, 387, 412, 422, 467, 498, 550, 557, 626, 632, 712, 761, 774, 781, 793, 819, 836, 861, 864, 920, 934, 957, 965, 988, 1004, 1019, 1028, 1045, 1051, 1054, 1083, 1097, 1134, 1154, 1160, 1173, 1198, 1206, 1222, 1226, 1238, 1241, 1266, 1331, 1351, 1365, 1367, 1393, 1449, 1470, 1480, 1489, 1498, 1511, 1533, 1631, 1654, 1728, 3039, 3056, 3103, 3110, 3119, 3134, 3141, 3148, 3166, 3174, 3185, 3194, 3206, 3229, 3244, 3823
Zero-point energy: 7.024 eV
Entropy at 298.15 K (vibrations below 60 cm^-1 counted as 60): 478.9 J/(mol K)
Rotational constants (GHz): 0.881, 0.588, 0.455